## Computed geometry (gas phase, Å, at the energy minimum)

### CN[C@@H]1CCC[C@H](OC(F)(F)F)[C@H](CN)C1, C10H19F3N2O

35
C10H19F3N2O
H -1.338 -0.789 0.138
H 1.069 -2.447 0.600
C -1.092 1.104 1.134
H 1.858 -0.171 -1.606
H -2.781 1.949 1.863
H -1.600 2.962 0.226
C -0.279 2.002 -1.166
H 0.266 0.904 -2.943
H -1.079 0.223 -2.062
H 1.326 0.560 0.539
N 2.976 -1.504 0.301
H -0.556 2.777 -1.882
C -0.621 -0.312 0.810
C 0.797 -0.346 0.231
H -1.347 1.403 3.810
H -2.288 1.555 -0.569
H 3.573 -2.036 0.918
H -3.030 0.840 3.876
H 3.031 -1.953 -0.603
F 0.490 -3.324 -3.104
C 0.974 -2.118 -2.853
F 2.315 -2.225 -2.779
C -1.376 1.944 -0.105
H -0.636 -0.897 1.731
C -2.090 0.748 3.335
H 0.668 2.326 -0.727
C 1.601 -1.512 0.800
H -1.751 -0.280 3.447
H -0.281 1.594 1.701
C -0.102 0.694 -1.940
C 0.827 -0.329 -1.290
N -2.314 1.054 1.931
O 0.430 -1.667 -1.729
F 0.727 -1.342 -3.917
H 1.637 -1.386 1.882

Rotational constants (GHz): 0.860, 0.293, 0.258

### C=C[C@@H]1CC[C@H]([N+](=O)[O-])C[C@H](S(C)(=O)=O)CS1, C10H17NO4S2

34
C10H17NO4S2
C 1.031 -2.343 -0.198
O -0.044 2.183 3.228
C -1.455 -0.339 -1.052
O 1.000 2.794 1.056
H 0.035 1.233 -0.873
H -1.936 -0.993 -0.334
H -2.398 3.027 1.897
C 0.416 -0.243 1.574
C -0.885 0.912 -0.387
S -0.139 2.343 1.805
H -1.565 3.658 0.431
C 3.500 -1.823 -0.057
C -1.482 3.449 1.493
H 3.449 -1.016 -0.774
O -3.443 -0.805 -2.170
S -0.028 -1.967 1.249
C -0.651 0.758 1.116
C 2.435 -2.546 0.291
H -0.924 -2.072 -2.201
H -1.222 4.356 2.034
H 1.565 -1.707 -2.143
H 0.628 -3.305 -0.524
H 1.350 -0.389 -1.032
H 0.539 -0.151 2.651
H 4.467 -2.032 0.375
H -1.601 1.717 -0.545
H -1.591 0.522 1.622
N -2.577 0.038 -1.997
H -0.337 -0.546 -2.848
C 0.921 -1.344 -1.338
H 2.549 -3.338 1.022
C -0.466 -1.121 -1.928
H 1.384 -0.031 1.120
O -2.526 1.119 -2.564

Rotational constants (GHz): 0.395, 0.348, 0.222

### C#CCO[C@@]1(OC(=O)c2cc(CN)on2)CCCO1, C12H14N2O5

33
C12H14N2O5
H -0.678 -3.152 2.085
O 0.357 -0.486 0.622
H 0.068 1.034 2.448
O 2.757 1.753 -1.725
C -2.201 0.890 4.732
H 0.743 -0.026 -3.564
H -0.287 -2.974 0.368
C -0.905 -2.599 1.177
C -1.242 0.632 4.051
N 2.784 3.434 -4.248
H 1.794 3.632 -4.311
H -3.754 -0.885 1.003
H 4.075 1.821 -4.044
O -0.673 -1.105 -1.301
H 3.126 3.913 -3.426
C -0.055 0.314 3.255
H -2.544 -2.576 -0.230
C 1.312 0.476 -2.804
H -2.908 -3.491 1.247
H 2.651 1.501 -5.017
C 2.326 1.364 -2.945
H -3.049 1.120 5.328
C 3.002 1.998 -4.115
C 0.170 -0.490 -0.700
O -1.797 -0.409 1.291
O -0.108 -1.018 2.740
C -0.621 -1.121 1.460
C -2.884 -1.322 1.482
H 0.829 0.353 3.886
C 1.167 0.360 -1.398
C -2.399 -2.617 0.846
N 2.017 1.115 -0.745
H -3.074 -1.436 2.552

Rotational constants (GHz): 0.795, 0.182, 0.161

### CC(=O)[C@@H]1Cc2cccnc2C1, C10H11NO

23
C10H11NO
O 2.164 2.068 1.278
H -0.208 0.229 -3.496
N -2.287 -1.057 -0.452
H -0.908 0.650 1.495
C -0.446 -0.221 1.020
H 1.557 -0.873 0.612
C -0.310 0.006 -1.353
H -2.432 -0.880 -3.812
H 2.429 1.161 3.611
C 1.722 0.988 1.603
H 1.835 0.384 -1.398
H -0.548 -1.063 1.701
C -2.015 -0.741 -2.825
C 1.822 0.483 3.020
C 1.019 0.079 0.618
H 0.824 0.414 3.454
C -2.722 -1.184 -1.713
H 0.869 1.716 -0.791
C -1.102 -0.474 -0.309
C 0.948 0.628 -0.817
H 2.250 -0.519 3.037
H -3.683 -1.666 -1.835
C -0.778 -0.127 -2.649

Rotational constants (GHz): 2.644, 0.551, 0.472

### C[C@@H](c1ccccc1)[C@@]12CCCC[C@H]1OCNC2, C16H23NO

41
C16H23NO
H 5.331 -1.599 0.042
C -0.440 -0.152 1.922
H -0.720 0.707 2.550
H 4.429 0.000 -1.622
H 3.766 -2.878 1.477
H -1.520 -1.164 -1.955
O -2.818 -0.564 0.475
H 0.411 3.308 -1.037
H 0.047 -1.868 -2.329
C -0.538 0.291 0.447
H -1.259 -1.633 3.084
H -0.185 -0.134 -2.483
H -3.497 1.527 -0.966
H -2.279 1.309 1.082
H 0.218 1.792 -1.884
H -3.319 -1.855 1.943
H 1.292 1.449 0.355
C 3.386 -2.168 0.756
C -1.626 2.609 -1.131
C -0.124 2.358 -1.017
C 2.383 -0.373 -1.106
C -0.447 -1.003 -1.884
H -1.860 3.107 -2.072
C 2.012 -1.981 0.628
H -0.452 -1.781 0.064
H -2.263 0.687 -1.884
C 4.264 -1.452 -0.049
H 2.008 0.323 -1.845
C -2.700 -0.970 1.816
H -1.930 3.289 -0.330
H -0.059 2.264 1.113
H 0.581 -0.435 2.178
N -1.321 -1.298 2.132
C -0.015 -0.907 -0.418
H -3.085 -0.155 2.454
C 1.487 -1.075 -0.295
C -2.428 1.313 -1.013
C 0.217 1.615 0.274
C -2.035 0.604 0.268
C 3.756 -0.555 -0.984
H 1.330 -2.552 1.246

Rotational constants (GHz): 0.706, 0.340, 0.272